Tautomers, calculated (gas phase, 298.15 K, ±0.4 kcal/mol):

tautomer A,tautomer B,ΔH (A to B) (kcal/mol),ΔG (A to B) (kcal/mol),B at equilibrium (%)
COCCC(C)N=C(C)O,COCCC(C)NC(C)=O,-14.5,-14.1,>99
C=C(O)NC(C)CCOC,COCCC(C)NC(C)=O,-26.0,-26.8,>99
COCC1=C(O)NC1,COCC1CNC1=O,-30.5,-30.3,>99
COCC1CN=C1O,COCC1CNC1=O,-16.2,-16.3,>99
CC(C)c1csc(=N)[nH]1,CC(C)c1csc(N)n1,-8.9,-8.8,>99